# Vibrations (computed, gas phase, harmonic)

## NS(=O)(=O)[C@H]1CC[C@@H]2NCCC[C@@H]2O1, C8H16N2O3S

Vibrational wavenumbers, cm⁻¹: 58, 81, 100, 154, 162, 201, 226, 272, 303, 328, 345, 361, 368, 415, 445, 486, 494, 525, 547, 587, 607, 692, 703, 768, 785, 813, 854, 866, 874, 894, 904, 948, 950, 1007, 1020, 1037, 1082, 1088, 1092, 1096, 1146, 1149, 1168, 1179, 1206, 1231, 1255, 1281, 1294, 1316, 1331, 1357, 1361, 1376, 1378, 1385, 1393, 1394, 1401, 1413, 1419, 1478, 1482, 1491, 1496, 1501, 1516, 1596, 3024, 3028, 3033, 3038, 3047, 3060, 3066, 3073, 3082, 3087, 3094, 3100, 3118, 3511, 3534, 3649
Zero-point energy: 7.010 eV
Entropy at 298.15 K (vibrations below 60 cm^-1 counted as 60): 464.3 J/(mol K)
Rotational constants (GHz): 1.359, 0.429, 0.379

## CC(=O)/C=C/C=C\c1ccc(Cl)cc1, C12H11ClO

Vibrational wavenumbers, cm⁻¹: 30, 37, 55, 94, 122, 140, 163, 200, 236, 286, 310, 327, 384, 417, 448, 502, 517, 533, 588, 614, 640, 701, 742, 775, 818, 837, 846, 863, 883, 971, 981, 989, 1007, 1027, 1034, 1047, 1107, 1121, 1124, 1198, 1211, 1237, 1280, 1288, 1311, 1326, 1334, 1397, 1425, 1446, 1478, 1488, 1529, 1605, 1633, 1647, 1679, 1728, 3047, 3118, 3152, 3166, 3171, 3172, 3184, 3185, 3193, 3213, 3214
Zero-point energy: 5.305 eV
Entropy at 298.15 K (vibrations below 60 cm^-1 counted as 60): 489.6 J/(mol K)
Rotational constants (GHz): 1.166, 0.238, 0.205

## CC(C)(C=O)[C@@H]1C[C@@H](CN)C1, C9H17NO

Vibrational wavenumbers, cm⁻¹: 44, 60, 63, 122, 155, 206, 227, 242, 253, 269, 285, 291, 358, 387, 399, 464, 488, 563, 692, 788, 812, 822, 853, 900, 911, 933, 956, 966, 988, 990, 1023, 1036, 1063, 1086, 1111, 1132, 1147, 1215, 1216, 1236, 1260, 1274, 1276, 1291, 1308, 1350, 1380, 1394, 1401, 1404, 1407, 1433, 1475, 1488, 1495, 1499, 1504, 1510, 1515, 1665, 1777, 2886, 3026, 3029, 3033, 3050, 3052, 3056, 3062, 3078, 3106, 3113, 3116, 3120, 3125, 3139, 3498, 3582
Zero-point energy: 6.815 eV
Entropy at 298.15 K (vibrations below 60 cm^-1 counted as 60): 462.7 J/(mol K)
Rotational constants (GHz): 2.031, 0.590, 0.533

## C[C@H](O)[C@]1(OC(F)(F)F)CCC[C@H]1/N=C/c1ccnnc1, C13H16F3N3O2

Vibrational wavenumbers, cm⁻¹: 20, 29, 36, 58, 67, 80, 99, 116, 129, 165, 172, 226, 239, 249, 262, 276, 308, 332, 360, 374, 377, 393, 448, 460, 479, 509, 522, 539, 590, 630, 652, 671, 684, 697, 746, 765, 769, 804, 866, 869, 883, 896, 911, 934, 949, 972, 987, 1001, 1008, 1016, 1034, 1056, 1070, 1080, 1086, 1102, 1109, 1134, 1159, 1165, 1189, 1205, 1230, 1246, 1258, 1261, 1276, 1283, 1302, 1307, 1312, 1339, 1349, 1355, 1365, 1379, 1387, 1417, 1424, 1430, 1490, 1493, 1495, 1503, 1510, 1524, 1594, 1632, 1702, 3030, 3050, 3052, 3065, 3077, 3083, 3103, 3113, 3131, 3134, 3140, 3161, 3174, 3195, 3216, 3810
Zero-point energy: 7.898 eV
Entropy at 298.15 K (vibrations below 60 cm^-1 counted as 60): 598.9 J/(mol K)
Rotational constants (GHz): 0.531, 0.195, 0.174